Computed positions (Å), relaxed molecules. Atoms in the order of the SMILES, hydrogens last

atom x y z
N1 -1.206 0.853 -1.894
C2 -0.592 0.528 -0.733
C3 -0.645 1.349 0.407
C4 0.051 0.922 1.512
N5 0.762 -0.220 1.535
C6 0.721 -0.880 0.407
N7 1.506 -2.165 0.392
O8 2.144 -2.432 1.392
O9 1.442 -2.840 -0.620
N10 0.106 -0.612 -0.725
H11 -1.238 0.148 -2.607
H12 -1.902 1.575 -1.906
H13 -1.203 2.273 0.414
H14 0.053 1.501 2.426

SMILES: Nc1ccnc([N+](=O)[O-])n1

---

atom x y z
C1 -2.298 1.386 -1.219
S2 -0.689 2.186 -1.241
C3 0.284 0.988 -0.434
C4 1.651 1.234 -0.248
C5 2.376 0.259 0.401
N6 1.824 -0.885 0.836
C7 0.531 -1.003 0.594
C8 -0.119 -2.275 1.117
F9 -1.272 -2.527 0.507
F10 0.673 -3.328 0.946
F11 -0.367 -2.160 2.426
N12 -0.282 -0.139 -0.008
H13 -2.972 2.076 -1.722
H14 -2.626 1.219 -0.198
H15 -2.260 0.442 -1.751
H16 2.111 2.148 -0.595
H17 3.434 0.380 0.587

SMILES: CSc1ccnc(C(F)(F)F)n1

---

atom x y z
N1 0.727 4.114 0.376
C2 0.966 3.246 -0.348
C3 1.216 2.120 -1.264
N4 0.753 0.866 -0.728
C5 1.662 0.030 -0.130
O6 2.863 0.172 -0.217
N7 1.105 -1.015 0.586
C8 -0.243 -1.333 0.598
C9 -1.276 -0.882 1.355
C10 -2.447 -1.542 0.866
C11 -2.030 -2.346 -0.141
O12 -0.691 -2.230 -0.331
H13 2.287 2.028 -1.432
H14 0.729 2.333 -2.214
H15 -0.211 0.791 -0.452
H16 1.781 -1.701 0.879
H17 -1.197 -0.176 2.162
H18 -3.456 -1.438 1.224
H19 -2.537 -3.035 -0.791

SMILES: N#CCNC(=O)Nc1ccco1

---

atom x y z
C1 1.535 -1.526 -0.742
S2 0.147 -1.679 0.396
C3 -0.909 -0.412 -0.256
C4 -1.732 0.376 0.703
C5 -0.616 1.068 -0.046
C6 0.579 1.488 0.714
O7 1.233 2.467 0.435
H8 1.218 -1.719 -1.764
H9 2.267 -2.275 -0.450
H10 1.984 -0.537 -0.673
H11 -1.362 -0.643 -1.211
H12 -2.746 0.626 0.430
H13 -1.564 0.193 1.754
H14 -0.881 1.726 -0.861
H15 0.847 0.849 1.571

SMILES: CS[C@H]1C[C@H]1C=O

---

atom x y z
C1 -3.969 -0.711 -3.155
C2 -3.652 -0.877 -2.004
C3 -3.263 -1.075 -0.610
C4 -1.848 -0.646 -0.281
C5 -1.069 0.104 -1.157
C6 0.213 0.499 -0.800
C7 0.749 0.155 0.442
C8 2.090 0.583 0.811
C9 2.999 1.412 0.226
C10 4.141 1.435 1.084
C11 3.843 0.621 2.125
O12 2.599 0.093 1.977
C13 -0.031 -0.603 1.319
C14 -1.311 -0.996 0.958
H15 -4.253 -0.572 -4.168
H16 -3.959 -0.526 0.026
H17 -3.385 -2.130 -0.358
H18 -1.466 0.373 -2.125
H19 0.805 1.074 -1.499
H20 2.870 1.949 -0.697
H21 5.055 1.984 0.946
H22 4.377 0.323 3.007
H23 0.369 -0.882 2.283
H24 -1.901 -1.584 1.649

SMILES: C#CCc1ccc(-c2ccco2)cc1

---

atom x y z
O1 0.843 -2.320 1.000
P2 -0.510 -1.982 0.588
O3 -1.519 -1.617 1.737
O4 -1.305 -3.068 -0.220
O5 -0.627 -0.718 -0.367
C6 0.254 0.327 -0.215
C7 0.001 1.506 -0.764
C8 0.981 2.608 -0.618
F9 0.398 3.681 -0.018
F10 1.400 3.036 -1.840
H11 -1.279 -2.033 2.569
H12 -0.744 -3.548 -0.836
H13 1.151 0.096 0.345
H14 -0.903 1.701 -1.322
H15 1.859 2.331 -0.037

SMILES: O=P(O)(O)O/C=C/C(F)F

---

atom x y z
C1 -2.121 -0.828 3.837
C2 -1.630 -0.462 2.799
C3 -0.994 -0.010 1.572
O4 -1.637 0.114 0.550
C5 0.477 0.301 1.675
C6 1.069 0.685 0.338
C7 1.082 -0.478 -0.632
O8 0.980 -1.623 -0.244
C9 1.177 -0.147 -2.099
C10 -0.230 -0.076 -2.705
O11 -0.996 0.986 -2.177
H12 -2.575 -1.157 4.740
H13 0.967 -0.583 2.085
H14 0.592 1.097 2.414
H15 0.533 1.516 -0.120
H16 2.106 1.013 0.460
H17 1.676 0.809 -2.249
H18 1.737 -0.940 -2.595
H19 -0.144 0.103 -3.774
H20 -0.730 -1.036 -2.558
H21 -1.335 0.717 -1.315

SMILES: C#CC(=O)CCC(=O)CCO

---

atom x y z
C1 1.683 1.218 -3.121
C2 1.711 1.525 -1.828
C3 0.472 1.591 -1.012
F4 0.331 2.842 -0.470
O5 0.600 0.687 0.065
C6 -0.564 0.263 0.620
O7 -1.656 0.542 0.233
C8 -0.225 -0.607 1.811
O9 -1.390 -1.153 2.402
C10 -1.722 -2.380 1.969
F11 -0.825 -3.301 2.341
F12 -2.887 -2.699 2.489
F13 -1.804 -2.451 0.639
H14 2.589 1.174 -3.707
H15 0.752 0.999 -3.624
H16 2.634 1.749 -1.309
H17 -0.432 1.369 -1.576
H18 0.481 -1.380 1.511
H19 0.251 0.014 2.566

SMILES: C=C[C@H](F)OC(=O)COC(F)(F)F